**Reaction energies, calculated (isolated molecules, 298.15 K, ±3 kJ/mol)**

reaction: type | ΔH (kJ/mol) | Gibbs energy of reaction (kJ/mol)
C#CCC=COC(C=C)CO + water, O → C#CCCC(O)OC(C=C)CO: addition of water to the C=C bond | -62.1 | -17.4
C#CCC=COC(C=C)CO + hydrogen bromide, Br → C#CCC(Br)COC(C=C)CO: addition of hydrogen bromide to the C=C bond | -58.5 | -13.9
C#CCC=COC(C=C)CO + hydrogen, [H][H] → C=CCC=COC(C=C)CO: hydrogenation of the C#C bond to C=C | -169.2 | -132.5
C#CCC=COC(C=C)CO + 1,3-butadiene, C=CC=C → C#CCC=COC(CO)C1CC=CCC1: Diels-Alder reaction with 1,3-butadiene | -158.4 | -95.5